Proton affinities, calculated (gas phase, 298.15 K, ±0.02 eV)

Fc1cc(-c2ccccc2)[nH]n1:

ion formed: atom; proton affinity (eV)
- Fc1cc(-c2ccccc2)[nH][nH+]1: N; 9.201

C=CC=C(C=O)c1ccco1:

- C=CC=C(C=[OH+])c1ccco1: O; 8.988

FC(F)(F)c1ccc(Cl)cn1:

- FC(F)(F)c1ccc(Cl)c[nH+]1: N; 8.973

Fc1ccc(CC=S)cc1:

- Fc1ccc(CC=[SH+])cc1: S; 8.557

CC(C)CCC(C)CO:

- CC(C)CCC(C)C[OH2+]: O; 8.389

CC(C)(C)c1cnccc1S:

- CC(C)(C)c1c[nH+]ccc1S: N; 9.984

CC(=O)ONCOC(F)(F)F:

- CC(=O)O[NH2+]COC(F)(F)F: N; 8.643
- CC(=[OH+])ONCOC(F)(F)F: O; 8.529

O=P(O)(O)OC1CCCC(C(F)(F)F)C1:

- OP(O)(=[OH+])OC1CCCC(C(F)(F)F)C1: O; 8.908
- O=P(O)(O)[OH+]C1CCCC(C(F)(F)F)C1: O; 7.775
- O=P(O)([OH2+])OC1CCCC(C(F)(F)F)C1: O; 7.449

N#CCNC(=O)c1cccc(C#N)c1:

- N#CCNC(=[OH+])c1cccc(C#N)c1: O; 8.610
- N#CCNC(=O)c1cccc(C#[NH+])c1: N; 8.270